## Computed effects of one substituent (isolated molecules, 298.15 K, ±0.6 kcal/mol)

### Bond dissociation enthalpy

{"substituent": "dimethylamino", "molecule": "CN(C)c1cc2cccc(-c3ccccc3)c2[nH]1", "product": "CN(C)C1=Cc2cccc(-c3ccccc3)c2[N]1 + [H]", "bond_dissociation_enthalpy_kcal_per_mol": 82.4}
{"substituent": "hydroxy", "molecule": "Oc1cc2cccc(-c3ccccc3)c2[nH]1", "product": "OC1=Cc2cccc(-c3ccccc3)c2[N]1 + [H]", "bond_dissociation_enthalpy_kcal_per_mol": 83.9}
{"substituent": "cyclopropyl", "molecule": "c1ccc(-c2cccc3cc(C4CC4)[nH]c23)cc1", "product": "C1=C(C2CC2)[N]c2c1cccc2-c1ccccc1 + [H]", "bond_dissociation_enthalpy_kcal_per_mol": 90.0}
{"substituent": "chloro", "molecule": "Clc1cc2cccc(-c3ccccc3)c2[nH]1", "product": "ClC1=Cc2cccc(-c3ccccc3)c2[N]1 + [H]", "bond_dissociation_enthalpy_kcal_per_mol": 90.2}
{"substituent": "methyl", "molecule": "Cc1cc2cccc(-c3ccccc3)c2[nH]1", "product": "CC1=Cc2cccc(-c3ccccc3)c2[N]1 + [H]", "bond_dissociation_enthalpy_kcal_per_mol": 91.8}
{"substituent": "isopropyl", "molecule": "CC(C)c1cc2cccc(-c3ccccc3)c2[nH]1", "product": "CC(C)C1=Cc2cccc(-c3ccccc3)c2[N]1 + [H]", "bond_dissociation_enthalpy_kcal_per_mol": 92.0}
{"substituent": "ethyl", "molecule": "CCc1cc2cccc(-c3ccccc3)c2[nH]1", "product": "CCC1=Cc2cccc(-c3ccccc3)c2[N]1 + [H]", "bond_dissociation_enthalpy_kcal_per_mol": 92.3}
{"substituent": "vinyl", "molecule": "C=Cc1cc2cccc(-c3ccccc3)c2[nH]1", "product": "C=CC1=Cc2cccc(-c3ccccc3)c2[N]1 + [H]", "bond_dissociation_enthalpy_kcal_per_mol": 92.3}
{"substituent": "aminomethyl", "molecule": "NCc1cc2cccc(-c3ccccc3)c2[nH]1", "product": "NCC1=Cc2cccc(-c3ccccc3)c2[N]1 + [H]", "bond_dissociation_enthalpy_kcal_per_mol": 93.2}
{"substituent": "cyano", "molecule": "N#Cc1cc2cccc(-c3ccccc3)c2[nH]1", "product": "N#CC1=Cc2cccc(-c3ccccc3)c2[N]1 + [H]", "bond_dissociation_enthalpy_kcal_per_mol": 93.9}
{"substituent": "formyl", "molecule": "O=Cc1cc2cccc(-c3ccccc3)c2[nH]1", "product": "O=CC1=Cc2cccc(-c3ccccc3)c2[N]1 + [H]", "bond_dissociation_enthalpy_kcal_per_mol": 95.7}
{"substituent": "carboxy", "molecule": "O=C(O)c1cc2cccc(-c3ccccc3)c2[nH]1", "product": "O=C(O)C1=Cc2cccc(-c3ccccc3)c2[N]1 + [H]", "bond_dissociation_enthalpy_kcal_per_mol": 96.8}

### Hydration of the carbonyl group with O

{"substituent": "H", "molecule": "COC(=O)CC=O", "product": "COC(=O)CC(O)O", "reaction_enthalpy_kcal_per_mol": -11.2}
{"substituent": "hydroxymethyl", "molecule": "COC(=O)CC(=O)CO", "product": "COC(=O)CC(O)(O)CO", "reaction_enthalpy_kcal_per_mol": -10.4}
{"substituent": "benzyl", "molecule": "COC(=O)CC(=O)Cc1ccccc1", "product": "COC(=O)CC(O)(O)Cc1ccccc1", "reaction_enthalpy_kcal_per_mol": -9.7}
{"substituent": "tert-butyl", "molecule": "COC(=O)CC(=O)C(C)(C)C", "product": "COC(=O)CC(O)(O)C(C)(C)C", "reaction_enthalpy_kcal_per_mol": -9.1}
{"substituent": "phenyl", "molecule": "COC(=O)CC(=O)c1ccccc1", "product": "COC(=O)CC(O)(O)c1ccccc1", "reaction_enthalpy_kcal_per_mol": -7.4}
{"substituent": "isopropenyl", "molecule": "C=C(C)C(=O)CC(=O)OC", "product": "C=C(C)C(O)(O)CC(=O)OC", "reaction_enthalpy_kcal_per_mol": -6.7}

### Proton affinity

{"substituent": "nitro", "molecule": "O=[N+]([O-])c1ccnc(O)n1", "product": "O=[N+]([O-])c1cc[nH+]c(O)n1", "proton_affinity_kcal_per_mol": 201.7}
{"substituent": "trifluoromethyl", "molecule": "Oc1nccc(C(F)(F)F)n1", "product": "Oc1nc(C(F)(F)F)cc[nH+]1", "proton_affinity_kcal_per_mol": 206.1}
{"substituent": "methylsulfonyl", "molecule": "CS(=O)(=O)c1ccnc(O)n1", "product": "CS(=O)(=O)c1cc[nH+]c(O)n1", "proton_affinity_kcal_per_mol": 207.2}
{"substituent": "carboxy", "molecule": "O=C(O)c1ccnc(O)n1", "product": "O=C(O)c1cc[nH+]c(O)n1", "proton_affinity_kcal_per_mol": 207.8}
{"substituent": "chloro", "molecule": "Oc1nccc(Cl)n1", "product": "Oc1nc(Cl)cc[nH+]1", "proton_affinity_kcal_per_mol": 211.9}
{"substituent": "ethynyl", "molecule": "C#Cc1ccnc(O)n1", "product": "C#Cc1cc[nH+]c(O)n1", "proton_affinity_kcal_per_mol": 215.9}
{"substituent": "hydroxy", "molecule": "Oc1ccnc(O)n1", "product": "Oc1cc[nH+]c(O)n1", "proton_affinity_kcal_per_mol": 218.2}
{"substituent": "isopropyl", "molecule": "CC(C)c1ccnc(O)n1", "product": "CC(C)c1cc[nH+]c(O)n1", "proton_affinity_kcal_per_mol": 220.6}
{"substituent": "tert-butyl", "molecule": "CC(C)(C)c1ccnc(O)n1", "product": "CC(C)(C)c1cc[nH+]c(O)n1", "proton_affinity_kcal_per_mol": 221.2}
{"substituent": "methylthio", "molecule": "CSc1ccnc(O)n1", "product": "CSc1cc[nH+]c(O)n1", "proton_affinity_kcal_per_mol": 222.6}
{"substituent": "phenyl", "molecule": "Oc1nccc(-c2ccccc2)n1", "product": "Oc1nc(-c2ccccc2)cc[nH+]1", "proton_affinity_kcal_per_mol": 223.0}
{"substituent": "amino", "molecule": "Nc1ccnc(O)n1", "product": "Nc1cc[nH+]c(O)n1", "proton_affinity_kcal_per_mol": 228.2}